Proton affinities, computed (gas phase, 298.15 K, ±0.5 kcal/mol):

CC(=O)OCC(C)(C)C

ion formed: atom, proton affinity (kcal/mol)
CC(=[OH+])OCC(C)(C)C: O, 200.8
CC(=O)[OH+]CC(C)(C)C: O, 183.8

CC(=O)OCC(C)C

CC(=[OH+])OCC(C)C: O, 200.5
CC(=O)[OH+]CC(C)C: O, 182.7

CC(=O)OCC(F)(F)F

CC(=[OH+])OCC(F)(F)F: O, 187.1

CC(=O)OCC(F)F

CC(=[OH+])OCC(F)F: O, 191.2